**Tautomeric equilibria, calculated (gas phase, 298.15 K, from a machine-learned potential, ±0.4 kcal/mol)**

tautomer A	tautomer B	ΔH (A to B) (kcal/mol)	ΔG (A to B) (kcal/mol)	B at equilibrium (%)
COCNC(COC)=C(O)O	COCNC(COC)C(=O)O	-19.4	-19.2	>99
CONC(=C(O)O)N(C)C	CONC(C(=O)O)N(C)C	-22.3	-21.5	>99
CONC(=O)C(O)O	CONC(O)C(=O)O	-4.0	-3.9	>99
CON=C(O)C(O)O	CONC(O)C(=O)O	-6.2	-6.0	>99
CONC(O)=C(O)O	CONC(O)C(=O)O	-25.9	-25.0	>99